**Isomers (computed, isolated molecules, 298.15 K)**

C9H12N2OS (±2 kJ/mol)

isomer: enthalpy above the lowest of these (kJ/mol)
- CC(=O)CSc1cc(CN)ccn1: 0
- c1nc2c(s1)[C@@H]1NCOC[C@H]1CC2: 2
- c1ccc(CO[C@@H]2NCCS2)nc1: 48
- C=C[C@@H]1CNc2sncc2COC1: 143

C8H9BO3 (±0.9 kJ/mol)

- O/C=C\c1cccc(B(O)O)c1: 0
- O/C=C/c1cccc(B(O)O)c1: 3

C9H13N (±0.8 kJ/mol)

- CC#C[C@@H]1N[C@H]1C1CCC1: 0
- CC#C[C@@H]1N[C@@H]1C1CCC1: 4

C12H21N5 (±1.1 kJ/mol)

- C[C@@H]1CNC[C@@H](N)C[C@H]1[C@H](C)c1nccnn1: 0
- C[C@@H]1CNC[C@@H](N)C[C@H]1[C@@H](C)c1nccnn1: 1
- C[C@@H]1CNC[C@H](N)C[C@@H]1[C@@H](C)c1nccnn1: 5
- C[C@@H]1CNC[C@@H](N)C[C@@H]1[C@@H](C)c1nccnn1: 5

C7H10N4O4S2 (±1.1 kJ/mol)

- CO[C@@]1(S(=O)(=O)c2nnsn2)CC[C@H]1C(N)=O: 0
- CO[C@@]1(S(=O)(=O)c2nnsn2)CC[C@@H]1C(N)=O: 11

C4H4BNO4 (±1.9 kJ/mol)

- N#CC(=O)CC(=O)B(O)O: 0
- O=Cc1cc(B(O)O)on1: 49
- O=Cc1conc1B(O)O: 73

C4H5NS2 (±1.4 kJ/mol)

- N#C[C@@H]1CSCS1: 0
- C=C[C@@H](S)SC#N: 72

C5H9NOSi (±1.5 kJ/mol)

- CC(=O)/C=C/C=N/[SiH3]: 0
- NC(=O)CC=C=C[SiH3]: 38
- CC#CC[SiH2]C(N)=O: 39
- CC(=O)NCC#C[SiH3]: 46
- C=CCC(=O)/N=C\[SiH3]: 75